# Bond dissociation enthalpy by substituent, computed (isolated molecules, 298.15 K, machine-learned potential, ±2 kJ/mol)

substituent: molecule, product, bond dissociation enthalpy (kJ/mol)
- 4-nitrophenyl: CCc1ccc(-c2ccc([N+](=O)[O-])cc2)s1, CCc1c[c]c(-c2ccc([N+](=O)[O-])cc2)s1 + [H], 480
- isopropyl: CCc1ccc(C(C)C)s1, CCc1c[c]c(C(C)C)s1 + [H], 481
- aminomethyl: CCc1ccc(CN)s1, CCc1c[c]c(CN)s1 + [H], 481
- cyclobutyl: CCc1ccc(C2CCC2)s1, CCc1c[c]c(C2CCC2)s1 + [H], 481
- methyl: CCc1ccc(C)s1, CCc1c[c]c(C)s1 + [H], 481
- benzyl: CCc1ccc(Cc2ccccc2)s1, CCc1c[c]c(Cc2ccccc2)s1 + [H], 482
- H: CCc1cccs1, CCc1c[c]cs1 + [H], 482
- dimethylamino: CCc1ccc(N(C)C)s1, CCc1c[c]c(N(C)C)s1 + [H], 483
- amino: CCc1ccc(N)s1, CCc1c[c]c(N)s1 + [H], 484
- methylthio: CCc1ccc(SC)s1, CCc1c[c]c(SC)s1 + [H], 485
- mercapto: CCc1ccc(S)s1, CCc1c[c]c(S)s1 + [H], 485
- acetoxy: CCc1ccc(OC(C)=O)s1, CCc1c[c]c(OC(C)=O)s1 + [H], 486
- hydroxy: CCc1ccc(O)s1, CCc1c[c]c(O)s1 + [H], 486
- ethynyl: C#Cc1ccc(CC)s1, C#Cc1[c]cc(CC)s1 + [H], 487
- methoxycarbonyl: CCc1ccc(C(=O)OC)s1, CCc1c[c]c(C(=O)OC)s1 + [H], 488
- trifluoromethyl: CCc1ccc(C(F)(F)F)s1, CCc1c[c]c(C(F)(F)F)s1 + [H], 488
- cyano: CCc1ccc(C#N)s1, CCc1c[c]c(C#N)s1 + [H], 489
- chloro: CCc1ccc(Cl)s1, CCc1c[c]c(Cl)s1 + [H], 489

- vinyl: C=CC1CCN(Cc2ccccc2)C(=O)C1, C=C[C]1CCN(Cc2ccccc2)C(=O)C1 + [H], 352
- formyl: O=CC1CCN(Cc2ccccc2)C(=O)C1, O=C[C]1CCN(Cc2ccccc2)C(=O)C1 + [H], 364
- ethynyl: C#CC1CCN(Cc2ccccc2)C(=O)C1, C#C[C]1CCN(Cc2ccccc2)C(=O)C1 + [H], 366
- acetyl: CC(=O)C1CCN(Cc2ccccc2)C(=O)C1, CC(=O)[C]1CCN(Cc2ccccc2)C(=O)C1 + [H], 371
- cyano: N#CC1CCN(Cc2ccccc2)C(=O)C1, N#C[C]1CCN(Cc2ccccc2)C(=O)C1 + [H], 378
- carboxy: O=C(O)C1CCN(Cc2ccccc2)C(=O)C1, O=C(O)[C]1CCN(Cc2ccccc2)C(=O)C1 + [H], 380
- methoxycarbonyl: COC(=O)C1CCN(Cc2ccccc2)C(=O)C1, COC(=O)[C]1CCN(Cc2ccccc2)C(=O)C1 + [H], 382
- amino: NC1CCN(Cc2ccccc2)C(=O)C1, N[C]1CCN(Cc2ccccc2)C(=O)C1 + [H], 382
- dimethylamino: CN(C)C1CCN(Cc2ccccc2)C(=O)C1, CN(C)[C]1CCN(Cc2ccccc2)C(=O)C1 + [H], 384
- carbamoyl: NC(=O)C1CCN(Cc2ccccc2)C(=O)C1, NC(=O)[C]1CCN(Cc2ccccc2)C(=O)C1 + [H], 385
- methylthio: CSC1CCN(Cc2ccccc2)C(=O)C1, CS[C]1CCN(Cc2ccccc2)C(=O)C1 + [H], 386
- mercapto: O=C1CC(S)CCN1Cc1ccccc1, O=C1C[C](S)CCN1Cc1ccccc1 + [H], 391
- nitro: O=C1CC([N+](=O)[O-])CCN1Cc1ccccc1, O=C1C[C]([N+](=O)[O-])CCN1Cc1ccccc1 + [H], 393
- hydroxy: O=C1CC(O)CCN1Cc1ccccc1, O=C1C[C](O)CCN1Cc1ccccc1 + [H], 397
- methoxy: COC1CCN(Cc2ccccc2)C(=O)C1, CO[C]1CCN(Cc2ccccc2)C(=O)C1 + [H], 399
- acetamido: CC(=O)NC1CCN(Cc2ccccc2)C(=O)C1, CC(=O)N[C]1CCN(Cc2ccccc2)C(=O)C1 + [H], 403
- cyclopropyl: O=C1CC(C2CC2)CCN1Cc1ccccc1, O=C1C[C](C2CC2)CCN1Cc1ccccc1 + [H], 403
- chloro: O=C1CC(Cl)CCN1Cc1ccccc1, O=C1C[C](Cl)CCN1Cc1ccccc1 + [H], 405
- isopropyl: CC(C)C1CCN(Cc2ccccc2)C(=O)C1, CC(C)[C]1CCN(Cc2ccccc2)C(=O)C1 + [H], 406
- tert-butyl: CC(C)(C)C1CCN(Cc2ccccc2)C(=O)C1, CC(C)(C)[C]1CCN(Cc2ccccc2)C(=O)C1 + [H], 406
- methyl: CC1CCN(Cc2ccccc2)C(=O)C1, C[C]1CCN(Cc2ccccc2)C(=O)C1 + [H], 408
- ethyl: CCC1CCN(Cc2ccccc2)C(=O)C1, CC[C]1CCN(Cc2ccccc2)C(=O)C1 + [H], 409
- aminomethyl: NCC1CCN(Cc2ccccc2)C(=O)C1, NC[C]1CCN(Cc2ccccc2)C(=O)C1 + [H], 409
- methylsulfonyl: CS(=O)(=O)C1CCN(Cc2ccccc2)C(=O)C1, CS(=O)(=O)[C]1CCN(Cc2ccccc2)C(=O)C1 + [H], 409
- bromo: O=C1CC(Br)CCN1Cc1ccccc1, O=C1C[C](Br)CCN1Cc1ccccc1 + [H], 409
- hydroxymethyl: O=C1CC(CO)CCN1Cc1ccccc1, O=C1C[C](CO)CCN1Cc1ccccc1 + [H], 410
- H: O=C1CCCCN1Cc1ccccc1, O=C1C[CH]CCN1Cc1ccccc1 + [H], 415
- fluoro: O=C1CC(F)CCN1Cc1ccccc1, O=C1C[C](F)CCN1Cc1ccccc1 + [H], 415
- trifluoromethyl: O=C1CC(C(F)(F)F)CCN1Cc1ccccc1, O=C1C[C](C(F)(F)F)CCN1Cc1ccccc1 + [H], 417
- acetoxy: CC(=O)OC1CCN(Cc2ccccc2)C(=O)C1, CC(=O)O[C]1CCN(Cc2ccccc2)C(=O)C1 + [H], 420

- 4-chlorophenyl: NCC([SiH3])Cc1ccc(Cl)cc1, NC[CH][SiH3] + [CH2]c1ccc(Cl)cc1, 302
- 4-pyridyl: NCC([SiH3])Cc1ccncc1, NC[CH][SiH3] + [CH2]c1ccncc1, 307
- acetamido: CC(=O)NCC([SiH3])CN, [CH2]NC(C)=O + NC[CH][SiH3], 339
- H: CC([SiH3])CN, [CH3] + NC[CH][SiH3], 353
- cyanomethyl: N#CCCC([SiH3])CN, [CH2]CC#N + NC[CH][SiH3], 358
- hydroxymethyl: NCC([SiH3])CCO, NC[CH][SiH3] + [CH2]CO, 359